# Deprotonation enthalpy by substituent (calculated, isolated molecules, 298.15 K, ±2 kJ/mol)

substituent	molecule	product	deprotonation enthalpy (kJ/mol)
formyl	COOCC(=O)CC=O	COOCC(=O)[CH-]C=O	1403.5
ethyl	CCCC(=O)COOC	CC[CH-]C(=O)COOC	1517.6
H	COOCC(C)=O	[CH2-]C(=O)COOC	1524.8
nitro	COOCC(=O)C[N+](=O)[O-]	COOCC(=O)[CH-][N+](=O)[O-]	1370.9
aminomethyl	COOCC(=O)CCN	COOCC(=O)[CH-]CN	1499.3
acetamido	COOCC(=O)CNC(C)=O	COOCC(=O)[CH-]NC(C)=O	1451.9
hydroxy	COOCC(=O)CO	COOCC(=O)[CH-]O	1480.9